Isomers (computed, isolated molecules, 298.15 K):

C12H14NO3P (±0.7 kcal/mol)

isomer	ΔH relative to the lowest isomer listed (kcal/mol)
CP(C)COC(=O)OCc1ccc(C#N)cc1	0.0
CP(C)/C=C\[C@H](C=O)c1ccc([N+](=O)[O-])cc1	79.1
CP(C)/C=C/C(=O)Cc1ccc([N+](=O)[O-])cc1	71.2

C12H21NO (±0.2 kcal/mol)

isomer	ΔH relative to the lowest isomer listed (kcal/mol)
C1CC[C@H]2OCC[C@@]23CCCN[C@@H]3C1	9.2
C1CC[C@@H]2NCCC[C@]23CCO[C@@H]3C1	0.0
C1CC[C@@H]2NCCC[C@@]23CCO[C@@H]3C1	2.9
C1CC[C@H]2OCC[C@]23CCCN[C@@H]3C1	0.2

C9H15NO4 (±0.2 kcal/mol)

isomer	ΔH relative to the lowest isomer listed (kcal/mol)
CC(=O)NC[C@H](C)OC(=O)C[C@H]1CO1	0.0
CC(=O)NC[C@H](C)OC(=O)C[C@@H]1CO1	0.2

C12H20O2 (±0.6 kcal/mol)

isomer	ΔH relative to the lowest isomer listed (kcal/mol)
CC(=O)O[C@H]1C=CCC[C@H]1C(C)(C)C	0.0
CC(=O)[C@H]1CC[C@H](CO)C[C@@H]1C1CC1	20.2

C17H22N4 (±0.3 kcal/mol)

isomer	ΔH relative to the lowest isomer listed (kcal/mol)
C(=N\c1cccc2c[nH]cc12)/[C@H]1CCC[C@H]2NCNC[C@@H]12	0.6
C(=N/c1cccc2c[nH]cc12)/[C@H]1CCC[C@H]2NCNC[C@@H]12	4.2
C(=N/c1cccc2c[nH]cc12)/[C@H]1CCC[C@@H]2NCNC[C@H]12	0.0
C(=N\c1cccc2c[nH]cc12)/[C@H]1CCC[C@@H]2NCNC[C@H]12	3.4

C13H14O3 (±0.7 kcal/mol)

isomer	ΔH relative to the lowest isomer listed (kcal/mol)
C=CCC(=O)CCC(=O)Oc1ccccc1	8.1
CC(=O)CC(=O)CC(=O)Cc1ccccc1	0.0
COc1ccc(C(=O)CC(=O)C2CC2)cc1	26.2

C6H15O3P (±0.5 kcal/mol)

isomer	ΔH relative to the lowest isomer listed (kcal/mol)
COCC(O)(O)CP(C)C	61.6
CC[C@H](C)P(=O)(OC)OC	0.2
COC(CO)(OC)P(C)C	82.9
CP(C)CC(O)(O)CCO	49.7
CCCCP(=O)(OC)OC	0.0

C9H15F3N2O4S (±0.8 kcal/mol)

isomer	ΔH relative to the lowest isomer listed (kcal/mol)
N[C@H]1CCC[C@@H](S(N)(=O)=O)[C@@H]1C(=O)COC(F)(F)F	7.3
NC[C@H](OC(=O)[C@@H]1CC[C@H](C(F)(F)F)C1)S(N)(=O)=O	0.0